**Reaction enthalpies from bond strengths (computed, isolated molecules, 298.15 K, bond dissociation enthalpies in kcal/mol, ±0.5 kcal/mol)**

N#CCOC(=O)C(N)CO + chloromethane (CCl) → methane (C) + N#CC(Cl)OC(=O)C(N)CO; broken H-C in N#CCOC(=O)C(N)CO 90.9, C-Cl in chloromethane (CCl) 83.6; formed H-C in methane (C) 104.7, C-Cl in N#CC(Cl)OC(=O)C(N)CO 68.5; ΔH 174.5 - 173.2 = 1.3 kcal/mol